## Reaction enthalpies from bond strengths, calculated (isolated molecules, 298.15 K, bond dissociation enthalpies in kJ/mol, ±1.8 kJ/mol)

[C-]#[N+]CO + ClCl -> [C-]#[N+]C(O)Cl + Cl: ΔH -117 kJ/mol
  broken: C-H in [C-]#[N+]CO 378, Cl-Cl in ClCl 242
  formed: C-Cl in [C-]#[N+]C(O)Cl 306, H-Cl in Cl 431